Relaxed molecules, calculated positions (Å). Atoms in no particular order

| atom | x (Å) | y (Å) | z (Å) |
| --- | --- | --- | --- |
| H1 | 3.474 | -1.302 | -0.294 |
| H2 | -2.580 | -0.697 | -1.528 |
| C3 | 1.446 | 0.900 | -1.406 |
| H4 | 0.615 | -1.681 | 0.993 |
| H5 | -3.270 | -1.933 | 0.491 |
| C6 | 2.984 | -0.347 | -0.132 |
| H7 | -0.717 | 2.510 | -1.457 |
| C8 | -2.237 | -0.372 | -0.554 |
| H9 | 0.060 | -0.226 | -2.577 |
| C10 | -1.414 | 0.752 | -0.458 |
| H11 | -0.334 | 2.021 | 0.891 |
| S12 | 2.435 | -0.209 | 1.564 |
| O13 | 1.920 | 1.927 | -0.994 |
| H14 | 3.667 | 0.478 | -0.315 |
| H15 | -1.028 | 0.796 | 2.915 |
| C16 | -1.373 | 0.466 | 1.945 |
| C17 | -2.196 | -0.650 | 1.838 |
| H18 | -1.769 | 1.489 | -2.432 |
| H19 | 0.531 | 1.345 | -3.251 |
| H20 | -2.500 | -1.189 | 2.724 |
| C21 | -0.964 | 1.476 | -1.697 |
| C22 | -2.627 | -1.069 | 0.582 |
| H23 | 1.122 | -1.819 | 2.683 |
| H24 | 2.095 | -2.592 | 1.418 |
| C25 | 0.264 | 0.816 | -2.335 |
| C26 | -0.984 | 1.160 | 0.805 |
| O27 | 1.911 | -0.324 | -1.080 |
| C28 | 1.473 | -1.731 | 1.659 |

Bonds of each atom but hydrogen, with their lengths:
C3: O13 1.204, C25 1.506, O27 1.349
C6: H1 1.086, S12 1.788, H14 1.087, O27 1.432
C8: H2 1.083, C10 1.396, C22 1.389
C10: C8 1.396, C21 1.504, C26 1.395
S12: C6 1.788, C28 1.803
O13: C3 1.204
C16: H15 1.081, C17 1.391, C26 1.390
C17: C16 1.391, H20 1.081, C22 1.392
C21: H7 1.090, C10 1.504, H18 1.090, C25 1.533
C22: H5 1.081, C8 1.389, C17 1.392
C25: C3 1.506, H9 1.089, H19 1.091, C21 1.533
C26: C10 1.395, H11 1.082, C16 1.390
O27: C3 1.349, C6 1.432
C28: H4 1.087, S12 1.803, H23 1.086, H24 1.089

Double bond: C3=O13
Aromatic bonds: C8:C10, C8:C22, C10:C26, C16:C17, C16:C26, C17:C22

SMILES: CSCOC(=O)CCc1ccccc1

Atoms in the order of the SMILES: C28, S12, C6, O27, C3, O13, C25, C21, C10, C26, C16, C17, C22, C8

---

| atom | x (Å) | y (Å) | z (Å) |
| --- | --- | --- | --- |
| H1 | 2.638 | 1.247 | 0.958 |
| H2 | 1.098 | -1.003 | 1.824 |
| H3 | 0.464 | 1.713 | 0.310 |
| H4 | -4.406 | 1.167 | -0.282 |
| C5 | 0.788 | -0.788 | 0.809 |
| O6 | -1.367 | -1.274 | 1.550 |
| C7 | -2.438 | 0.098 | -0.630 |
| H8 | -0.504 | -0.041 | -1.422 |
| C9 | -1.171 | -0.616 | -0.784 |
| C10 | 2.244 | 1.056 | -0.045 |
| H11 | 2.737 | -1.028 | -0.011 |
| H12 | 1.529 | -0.593 | -1.203 |
| H13 | 3.019 | 1.308 | -0.766 |
| H14 | -2.256 | -0.969 | 1.340 |
| C15 | 1.851 | -0.411 | -0.179 |
| C16 | -3.486 | 0.658 | -0.427 |
| C17 | -0.522 | -0.864 | 0.558 |
| O18 | 1.155 | 1.918 | -0.326 |
| H19 | -1.366 | -1.575 | -1.271 |

Bonds of each atom but hydrogen, with their lengths:
C5: H2 1.083, C15 1.499, C17 1.336
O6: H14 0.963, C17 1.366
C7: C9 1.462, C16 1.205
C9: C7 1.462, H8 1.087, C17 1.511, H19 1.093
C10: H1 1.094, H13 1.088, C15 1.525, O18 1.417
C15: C5 1.499, C10 1.525, H11 1.093, H12 1.089
C16: H4 1.061, C7 1.205
C17: C5 1.336, O6 1.366, C9 1.511
O18: H3 0.961, C10 1.417

Double bond: C5=C17
Triple bond: C7#C16

C17=C5 E: O6 and C15 on opposite sides

SMILES: C#CC/C(O)=C\CCO

Atoms in the order of the SMILES: C16, C7, C9, C17, O6, C5, C15, C10, O18

---

| atom | x (Å) | y (Å) | z (Å) |
| --- | --- | --- | --- |
| H1 | 1.225 | 0.840 | 0.603 |
| O2 | -2.577 | 0.523 | -2.238 |
| C3 | 0.040 | 0.620 | 2.413 |
| H4 | 1.968 | -0.249 | 2.976 |
| H5 | -0.101 | -1.184 | -1.333 |
| C6 | 0.751 | -1.131 | 1.386 |
| H7 | 1.604 | -1.601 | 0.901 |
| C8 | -0.387 | -0.135 | -1.443 |
| H9 | -1.006 | 0.417 | 2.645 |
| H10 | -1.058 | 1.483 | -0.198 |
| C11 | 1.667 | 1.192 | -2.514 |
| H12 | 0.625 | -1.188 | 3.649 |
| H13 | 2.482 | 1.724 | -2.936 |
| C14 | -1.564 | -0.100 | -2.403 |
| C15 | 0.743 | 0.579 | -2.042 |
| C16 | -0.772 | 0.437 | -0.078 |
| C17 | 0.341 | 0.291 | 0.934 |
| H18 | -0.105 | -1.808 | 1.342 |
| O19 | -1.342 | -0.874 | -3.481 |
| H20 | -2.118 | -0.781 | -4.049 |
| H21 | 0.301 | 1.610 | 2.778 |
| H22 | -1.658 | -0.095 | 0.275 |
| C23 | 0.941 | -0.569 | 2.813 |

Bonds of each atom but hydrogen, with their lengths:
O2: C14 1.201
C3: H9 1.090, C17 1.545, H21 1.087, C23 1.545
C6: H7 1.088, C17 1.547, H18 1.092, C23 1.545
C8: H5 1.093, C14 1.519, C15 1.465, C16 1.529
C11: H13 1.061, C15 1.205
C14: O2 1.201, C8 1.519, O19 1.346
C15: C8 1.465, C11 1.205
C16: C8 1.529, H10 1.091, C17 1.511, H22 1.092
C17: H1 1.092, C3 1.545, C6 1.547, C16 1.511
O19: C14 1.346, H20 0.966
C23: C3 1.545, H4 1.088, C6 1.545, H12 1.087

Double bond: O2=C14
Triple bond: C11#C15

C8 [C@@H]: H5, C16, C14 clockwise seen from C15

SMILES: C#C[C@@H](CC1CCC1)C(=O)O

Atoms in the order of the SMILES: C11, C15, C8, C16, C17, C6, C23, C3, C14, O2, O19

---

| atom | x (Å) | y (Å) | z (Å) |
| --- | --- | --- | --- |
| H1 | -2.077 | 1.202 | 0.223 |
| N2 | 1.963 | 1.083 | 0.096 |
| H3 | 2.722 | 1.739 | 0.007 |
| O4 | -1.553 | 0.044 | -1.470 |
| H5 | -3.302 | -0.828 | -0.630 |
| C6 | 2.138 | -0.288 | 0.002 |
| F7 | 0.721 | -2.023 | 0.831 |
| H8 | -0.280 | 0.071 | 1.652 |
| C9 | 0.738 | -0.900 | 0.042 |
| C10 | -0.159 | 0.207 | 0.573 |
| H11 | 0.458 | -1.180 | -0.975 |
| C12 | 0.666 | 1.475 | 0.383 |
| O13 | 3.183 | -0.864 | -0.111 |
| O14 | 0.284 | 2.609 | 0.482 |
| C15 | -2.223 | -0.847 | -0.567 |
| H16 | -1.766 | -1.825 | -0.468 |
| C17 | -1.512 | 0.326 | -0.073 |

Bonds of each atom but hydrogen, with their lengths:
N2: H3 1.007, C6 1.385, C12 1.385
O4: C15 1.435, C17 1.426
C6: N2 1.385, C9 1.528, O13 1.199
F7: C9 1.373
C9: C6 1.528, F7 1.373, C10 1.521, H11 1.091
C10: H8 1.094, C9 1.521, C12 1.525, C17 1.504
C12: N2 1.385, C10 1.525, O14 1.201
O13: C6 1.199
O14: C12 1.201
C15: O4 1.435, H5 1.081, H16 1.084, C17 1.458
C17: H1 1.084, O4 1.426, C10 1.504, C15 1.458

Double bonds: C6=O13, C12=O14

C9 [C@@H]: H11, F7, C10 clockwise seen from C6

SMILES: O=C1NC(=O)[C@@H](F)[C@@H]1[C@@H]1CO1

Atoms in the order of the SMILES: O14, C12, N2, C6, O13, C9, F7, C10, C17, C15, O4

---

| atom | x (Å) | y (Å) | z (Å) |
| --- | --- | --- | --- |
| C1 | 4.740 | -1.281 | -2.093 |
| C2 | -1.214 | 0.367 | 0.431 |
| C3 | -3.262 | 1.629 | 0.758 |
| H4 | 0.506 | -0.806 | -0.188 |
| H5 | -3.425 | -1.363 | 2.355 |
| H6 | -1.629 | 2.304 | -0.423 |
| H7 | 0.604 | 2.265 | -0.359 |
| C8 | 4.242 | -2.502 | -1.866 |
| O9 | 2.171 | 1.185 | -0.984 |
| H10 | -5.001 | -0.423 | 3.700 |
| H11 | 5.645 | 1.172 | -2.503 |
| C12 | -3.791 | 0.603 | 1.543 |
| H13 | 4.167 | 2.090 | -1.858 |
| H14 | 5.727 | -1.188 | -2.531 |
| O15 | -5.041 | 0.814 | 2.035 |
| H16 | -1.189 | -1.548 | 1.385 |
| H17 | 4.811 | -3.385 | -2.116 |
| H18 | 2.741 | -0.652 | -0.248 |
| H19 | -3.867 | 2.507 | 0.578 |
| C20 | 0.139 | 0.208 | -0.113 |
| H21 | 2.028 | -0.668 | -1.866 |
| C22 | -2.000 | 1.508 | 0.209 |
| C23 | 2.694 | -0.110 | -1.199 |
| C24 | 4.064 | -0.018 | -1.801 |
| C25 | -3.041 | -0.547 | 1.762 |
| C26 | -5.603 | -0.224 | 2.811 |
| C27 | -1.767 | -0.650 | 1.204 |
| H28 | 3.263 | -2.657 | -1.433 |
| H29 | -5.702 | -1.142 | 2.230 |
| C30 | 0.920 | 1.237 | -0.468 |
| C31 | 4.656 | 1.152 | -2.067 |
| H32 | -6.586 | 0.122 | 3.111 |

Bonds of each atom but hydrogen, with their lengths:
C1: C8 1.338, H14 1.084, C24 1.462
C2: C20 1.467, C22 1.403, C27 1.392
C3: C12 1.396, H19 1.081, C22 1.382
C8: C1 1.338, H17 1.080, H28 1.082
O9: C23 1.413, C30 1.354
C12: C3 1.396, O15 1.360, C25 1.390
O15: C12 1.360, C26 1.413
C20: C2 1.467, H4 1.081, C30 1.340
C22: C2 1.403, C3 1.382, H6 1.082
C23: O9 1.413, H18 1.096, H21 1.095, C24 1.499
C24: C1 1.462, C23 1.499, C31 1.338
C25: H5 1.079, C12 1.390, C27 1.395
C26: H10 1.092, O15 1.413, H29 1.091, H32 1.084
C27: C2 1.392, H16 1.083, C25 1.395
C30: H7 1.081, O9 1.354, C20 1.340
C31: H11 1.081, H13 1.078, C24 1.338

Double bonds: C1=C8, C20=C30, C24=C31
Aromatic bonds: C2:C22, C2:C27, C3:C12, C3:C22, C12:C25, C25:C27

C30=C20 E: O9 and C2 on opposite sides

SMILES: C=CC(=C)CO/C=C/c1ccc(OC)cc1

Atoms in the order of the SMILES: C8, C1, C24, C31, C23, O9, C30, C20, C2, C22, C3, C12, O15, C26, C25, C27

---

| atom | x (Å) | y (Å) | z (Å) |
| --- | --- | --- | --- |
| O1 | -3.746 | 2.580 | -1.421 |
| H2 | 0.909 | 0.687 | -1.929 |
| C3 | -1.559 | 1.390 | -1.182 |
| O4 | 1.868 | -2.306 | 2.508 |
| H5 | -1.219 | 1.793 | -2.131 |
| H6 | 3.338 | -2.473 | -0.223 |
| H7 | 3.960 | -1.047 | 0.577 |
| H8 | 4.099 | -2.632 | 1.383 |
| C9 | 0.612 | 0.268 | -0.976 |
| H10 | -4.248 | 1.449 | 0.832 |
| O11 | -3.372 | 1.207 | 0.534 |
| H12 | -4.614 | 2.778 | -1.069 |
| C13 | 3.481 | -2.007 | 0.750 |
| N14 | 1.511 | -0.464 | -0.415 |
| H15 | -1.063 | 0.198 | 0.454 |
| C16 | 2.159 | -1.818 | 1.436 |
| N17 | 1.234 | -1.034 | 0.780 |
| H18 | 0.347 | -0.915 | 1.249 |
| C19 | -0.719 | 0.595 | -0.494 |
| B20 | -2.979 | 1.747 | -0.659 |

Bonds of each atom but hydrogen, with their lengths:
O1: H12 0.957, B20 1.365
C3: H5 1.086, C19 1.346, B20 1.555
O4: C16 1.213
C9: H2 1.083, N14 1.288, C19 1.453
O11: H10 0.956, B20 1.367
C13: H6 1.088, H7 1.087, H8 1.083, C16 1.501
N14: C9 1.288, N17 1.353
C16: O4 1.213, C13 1.501, N17 1.379
N17: N14 1.353, C16 1.379, H18 1.010
C19: C3 1.346, C9 1.453, H15 1.084
B20: O1 1.365, C3 1.555, O11 1.367

Double bonds: C3=C19, O4=C16, C9=N14

N14=C9 Z: N17 and C19 on the same side
C19=C3 E: C9 and B20 on opposite sides

SMILES: CC(=O)N/N=C\C=C\B(O)O

Atoms in the order of the SMILES: C13, C16, O4, N17, N14, C9, C19, C3, B20, O11, O1

---

| atom | x (Å) | y (Å) | z (Å) |
| --- | --- | --- | --- |
| H1 | 0.010 | 3.769 | 1.887 |
| H2 | 0.063 | 3.581 | 4.394 |
| H3 | -1.098 | 1.805 | 2.932 |
| H4 | -2.154 | 0.312 | 1.534 |
| H5 | 0.943 | -2.156 | 1.093 |
| C6 | -0.344 | -2.048 | -3.550 |
| C7 | -0.496 | -2.663 | -1.219 |
| H8 | -0.853 | -3.342 | -0.455 |
| H9 | -0.054 | -1.861 | -5.549 |
| H10 | 1.275 | -0.465 | 0.686 |
| H11 | 1.566 | 2.667 | 4.294 |
| H12 | -1.525 | 0.153 | -0.143 |
| C13 | 0.253 | -1.546 | -0.845 |
| N14 | -0.689 | -2.270 | -4.885 |
| C15 | 0.962 | 3.426 | 3.796 |
| H16 | -0.879 | -3.232 | -5.108 |
| H17 | 0.743 | -0.239 | -3.946 |
| C18 | 0.687 | -0.682 | -1.846 |
| O19 | -0.460 | 1.363 | 1.022 |
| H20 | 1.527 | 4.356 | 3.799 |
| C21 | -0.162 | 1.703 | 2.368 |
| H22 | 1.254 | 0.200 | -1.575 |
| C23 | 0.608 | 3.001 | 2.378 |
| C24 | -0.793 | -2.914 | -2.549 |
| H25 | -1.377 | -3.783 | -2.821 |
| O26 | -0.626 | -0.944 | 1.356 |
| C27 | -1.260 | 0.223 | 0.912 |
| H28 | 1.513 | 2.874 | 1.783 |
| H29 | 0.420 | 0.905 | 2.838 |
| C30 | 0.543 | -1.271 | 0.601 |
| C31 | 0.400 | -0.926 | -3.184 |

Bonds of each atom but hydrogen, with their lengths:
C6: N14 1.397, C24 1.398, C31 1.395
C7: H8 1.083, C13 1.396, C24 1.386
C13: C7 1.396, C18 1.392, C30 1.500
N14: C6 1.397, H9 1.006, H16 1.006
C15: H2 1.091, H11 1.090, H20 1.088, C23 1.522
C18: C13 1.392, H22 1.083, C31 1.390
O19: C21 1.420, C27 1.397
C21: H3 1.098, O19 1.420, C23 1.509, H29 1.094
C23: H1 1.090, C15 1.522, C21 1.509, H28 1.090
C24: C6 1.398, C7 1.386, H25 1.082
O26: C27 1.400, C30 1.430
C27: H4 1.093, H12 1.090, O19 1.397, O26 1.400
C30: H5 1.089, H10 1.092, C13 1.500, O26 1.430
C31: C6 1.395, H17 1.082, C18 1.390

Aromatic bonds: C6:C24, C6:C31, C7:C13, C7:C24, C13:C18, C18:C31

SMILES: CCCOCOCc1ccc(N)cc1

Atoms in the order of the SMILES: C15, C23, C21, O19, C27, O26, C30, C13, C18, C31, C6, N14, C24, C7

---

| atom | x (Å) | y (Å) | z (Å) |
| --- | --- | --- | --- |
| C1 | -0.780 | 2.836 | -0.146 |
| C2 | 0.352 | -1.996 | 1.065 |
| C3 | 0.035 | 1.946 | -1.075 |
| C4 | -0.576 | 1.928 | -2.471 |
| O5 | 1.683 | 1.319 | 1.108 |
| H6 | 1.048 | 2.348 | -1.135 |
| H7 | 0.552 | -0.143 | -1.287 |
| H8 | -0.818 | 3.857 | -0.525 |
| H9 | -1.807 | 2.469 | -0.074 |
| H10 | 1.052 | -3.271 | 2.673 |
| C11 | -0.241 | -4.350 | 1.414 |
| H12 | -0.645 | 2.936 | -2.878 |
| H13 | 1.672 | -0.904 | 2.300 |
| H14 | 0.018 | 1.325 | -3.158 |
| C15 | 1.029 | -0.894 | 1.427 |
| H16 | -0.869 | 0.143 | -0.311 |
| H17 | -0.284 | -1.980 | 0.187 |
| H18 | -0.167 | -5.271 | 1.972 |
| H19 | -1.585 | 1.512 | -2.443 |
| H20 | -0.871 | -4.347 | 0.535 |
| C21 | 0.423 | -3.250 | 1.791 |
| C22 | 0.997 | 0.395 | 0.707 |
| H23 | -0.351 | 2.864 | 0.854 |
| C24 | 0.132 | 0.527 | -0.530 |

Bonds of each atom but hydrogen, with their lengths:
C1: C3 1.523, H8 1.090, H9 1.093, H23 1.088
C2: C15 1.343, H17 1.084, C21 1.451
C3: C1 1.523, C4 1.524, H6 1.092, C24 1.523
C4: C3 1.524, H12 1.089, H14 1.090, H19 1.092
O5: C22 1.219
C11: H18 1.079, H20 1.081, C21 1.339
C15: C2 1.343, H13 1.084, C22 1.477
C21: C2 1.451, H10 1.084, C11 1.339
C22: O5 1.219, C15 1.477, C24 1.515
C24: C3 1.523, H7 1.095, H16 1.094, C22 1.515

Double bonds: C2=C15, O5=C22, C11=C21

C2=C15 E: C21 and C22 on opposite sides

SMILES: C=C/C=C/C(=O)CC(C)C

Atoms in the order of the SMILES: C11, C21, C2, C15, C22, O5, C24, C3, C4, C1